Bond dissociation enthalpy by substituent (computed, isolated molecules, 298.15 K, ±2 kJ/mol)

| substituent | molecule | product | bond dissociation enthalpy (kJ/mol) |
| --- | --- | --- | --- |
| cyclopropyl | S=C(CC1CC1)c1ccc(Cl)cc1 | S=C([CH]C1CC1)c1ccc(Cl)cc1 + [H] | 329.4 |
| allyl | C=CCCC(=S)c1ccc(Cl)cc1 | C=CC[CH]C(=S)c1ccc(Cl)cc1 + [H] | 340.8 |
| bromo | S=C(CBr)c1ccc(Cl)cc1 | S=C([CH]Br)c1ccc(Cl)cc1 + [H] | 345.0 |
| acetyl | CC(=O)CC(=S)c1ccc(Cl)cc1 | CC(=O)[CH]C(=S)c1ccc(Cl)cc1 + [H] | 355.5 |
| H | CC(=S)c1ccc(Cl)cc1 | [CH2]C(=S)c1ccc(Cl)cc1 + [H] | 355.7 |
| chloro | S=C(CCl)c1ccc(Cl)cc1 | S=C([CH]Cl)c1ccc(Cl)cc1 + [H] | 337.2 |
| propargyl | C#CCCC(=S)c1ccc(Cl)cc1 | C#CC[CH]C(=S)c1ccc(Cl)cc1 + [H] | 345.7 |

| substituent | molecule | product | bond dissociation enthalpy (kJ/mol) |
| --- | --- | --- | --- |
| phenoxy | COC(COc1ccccc1)OC | [CH3] + COC([O])COc1ccccc1 | 350.8 |
| hydroxymethyl | COC(CCO)OC | [CH3] + COC([O])CCO | 345.5 |
| 4-pyridyl | COC(Cc1ccncc1)OC | [CH3] + COC([O])Cc1ccncc1 | 348.3 |
| carboxy | COC(CC(=O)O)OC | [CH3] + COC([O])CC(=O)O | 347.9 |
| 4-methoxyphenyl | COc1ccc(CC(OC)OC)cc1 | COc1ccc(CC([O])OC)cc1 + [CH3] | 345.2 |
| fluoro | COC(CF)OC | [CH3] + COC([O])CF | 349.5 |
| carboxymethyl | COC(CCC(=O)O)OC | [CH3] + COC([O])CCC(=O)O | 342.3 |
| cyano | COC(CC#N)OC | [CH3] + COC([O])CC#N | 353.1 |
| propynyl | CC#CCC(OC)OC | CC#CCC([O])OC + [CH3] | 348.8 |
| ethynyl | C#CCC(OC)OC | C#CCC([O])OC + [CH3] | 349.9 |
| oxiranyl | COC(CC1CO1)OC | [CH3] + COC([O])CC1CO1 | 344.5 |
| nitro | COC(C[N+](=O)[O-])OC | [CH3] + COC([O])C[N+](=O)[O-] | 353.5 |
| acetyl | COC(CC(C)=O)OC | [CH3] + COC([O])CC(C)=O | 344.9 |
| amino | COC(CN)OC | [CH3] + COC([O])CN | 338.5 |
| cyclopropyl | COC(CC1CC1)OC | [CH3] + COC([O])CC1CC1 | 344.1 |
| phenyl | COC(Cc1ccccc1)OC | [CH3] + COC([O])Cc1ccccc1 | 346.0 |
| 4-aminophenyl | COC(Cc1ccc(N)cc1)OC | [CH3] + COC([O])Cc1ccc(N)cc1 | 344.4 |
| dimethylphosphino | COC(CP(C)C)OC | [CH3] + COC([O])CP(C)C | 345.1 |
| chloromethyl | COC(CCCl)OC | [CH3] + COC([O])CCCl | 343.6 |
| trifluoromethyl | COC(CC(F)(F)F)OC | [CH3] + COC([O])CC(F)(F)F | 353.0 |
| methylsulfinyl | COC(CS(C)=O)OC | [CH3] + COC([O])CS(C)=O | 340.1 |
| benzyl | COC(CCc1ccccc1)OC | [CH3] + COC([O])CCc1ccccc1 | 340.9 |
| chloro | COC(CCl)OC | [CH3] + COC([O])CCl | 352.6 |
| cyclobutyl | COC(CC1CCC1)OC | [CH3] + COC([O])CC1CCC1 | 343.9 |
| dihydroxyboryl | COC(CB(O)O)OC | [CH3] + COC([O])CB(O)O | 344.9 |
| 2-oxopropyl | COC(CCC(C)=O)OC | [CH3] + COC([O])CCC(C)=O | 344.1 |
| acetoxy | COC(COC(C)=O)OC | [CH3] + COC([O])COC(C)=O | 348.0 |
| 4-cyanophenyl | COC(Cc1ccc(C#N)cc1)OC | [CH3] + COC([O])Cc1ccc(C#N)cc1 | 348.5 |
| 4-nitrophenyl | COC(Cc1ccc([N+](=O)[O-])cc1)OC | [CH3] + COC([O])Cc1ccc([N+](=O)[O-])cc1 | 349.0 |
| methoxymethyl | COCCC(OC)OC | COCCC([O])OC + [CH3] | 341.7 |
| hydroxy | COC(CO)OC | [CH3] + COC([O])CO | 342.7 |
| mercapto | COC(CS)OC | [CH3] + COC([O])CS | 348.3 |
| 2-hydroxyethyl | COC(CCCO)OC | [CH3] + COC([O])CCCO | 342.3 |
| bromo | COC(CBr)OC | [CH3] + COC([O])CBr | 353.6 |
| vinyl | C=CCC(OC)OC | C=CCC([O])OC + [CH3] | 345.8 |
| acetamido | COC(CNC(C)=O)OC | [CH3] + COC([O])CNC(C)=O | 343.9 |
| methylsulfonyl | COC(CS(C)(=O)=O)OC | [CH3] + COC([O])CS(C)(=O)=O | 349.4 |
| 4-methylphenyl | COC(Cc1ccc(C)cc1)OC | [CH3] + COC([O])Cc1ccc(C)cc1 | 345.5 |
| methylthio | COC(CSC)OC | [CH3] + COC([O])CSC | 346.2 |
| carbamoyl | COC(CC(N)=O)OC | [CH3] + COC([O])CC(N)=O | 348.5 |

| substituent | molecule | product | bond dissociation enthalpy (kJ/mol) |
| --- | --- | --- | --- |
| trifluoromethyl | FC(F)(F)C1C=COC1 | FC(F)(F)C1C=[C]OC1 + [H] | 489.2 |
| 4-methoxyphenyl | COc1ccc(C2C=COC2)cc1 | COc1ccc(C2C=[C]OC2)cc1 + [H] | 485.1 |
| difluoromethyl | FC(F)C1C=COC1 | FC(F)C1C=[C]OC1 + [H] | 486.4 |
| methoxycarbonyl | COC(=O)C1C=COC1 | COC(=O)C1C=[C]OC1 + [H] | 486.7 |
| methylthio | CSC1C=COC1 | CSC1C=[C]OC1 + [H] | 485.0 |
| phenoxy | C1=CC(Oc2ccccc2)CO1 | [C]1=CC(Oc2ccccc2)CO1 + [H] | 485.2 |
| acetamido | CC(=O)NC1C=COC1 | CC(=O)NC1C=[C]OC1 + [H] | 484.9 |
| 4-(trifluoromethyl)phenyl | FC(F)(F)c1ccc(C2C=COC2)cc1 | FC(F)(F)c1ccc(C2C=[C]OC2)cc1 + [H] | 486.2 |
| vinyl | C=CC1C=COC1 | C=CC1C=[C]OC1 + [H] | 485.3 |
| isopropyl | CC(C)C1C=COC1 | CC(C)C1C=[C]OC1 + [H] | 484.9 |
| 4-pyridyl | C1=CC(c2ccncc2)CO1 | [C]1=CC(c2ccncc2)CO1 + [H] | 486.6 |
| carboxy | O=C(O)C1C=COC1 | O=C(O)C1C=[C]OC1 + [H] | 487.1 |
| carbamoyl | NC(=O)C1C=COC1 | NC(=O)C1C=[C]OC1 + [H] | 485.1 |
| trimethylsilyl | C[Si](C)(C)C1C=COC1 | C[Si](C)(C)C1C=[C]OC1 + [H] | 486.3 |
| aminomethyl | NCC1C=COC1 | NCC1C=[C]OC1 + [H] | 483.8 |
| 4-aminophenyl | Nc1ccc(C2C=COC2)cc1 | Nc1ccc(C2C=[C]OC2)cc1 + [H] | 484.7 |
| trifluoromethoxy | FC(F)(F)OC1C=COC1 | FC(F)(F)OC1C=[C]OC1 + [H] | 488.1 |
| formyl | O=CC1C=COC1 | O=CC1C=[C]OC1 + [H] | 486.4 |
| phenyl | C1=CC(c2ccccc2)CO1 | [C]1=CC(c2ccccc2)CO1 + [H] | 485.4 |
| 2-furyl | C1=CC(c2ccco2)CO1 | [C]1=CC(c2ccco2)CO1 + [H] | 483.4 |
| methyl | CC1C=COC1 | CC1C=[C]OC1 + [H] | 484.9 |
| fluoromethyl | FCC1C=COC1 | FCC1C=[C]OC1 + [H] | 482.8 |
| ethynyl | C#CC1C=COC1 | C#CC1C=[C]OC1 + [H] | 486.7 |
| isopropenyl | C=C(C)C1C=COC1 | C=C(C)C1C=[C]OC1 + [H] | 485.0 |
| cyano | N#CC1C=COC1 | N#CC1C=[C]OC1 + [H] | 489.5 |
| methylsulfonyl | CS(=O)(=O)C1C=COC1 | CS(=O)(=O)C1C=[C]OC1 + [H] | 488.6 |
| allyl | C=CCC1C=COC1 | C=CCC1C=[C]OC1 + [H] | 485.4 |
| dimethylamino | CN(C)C1C=COC1 | CN(C)C1C=[C]OC1 + [H] | 480.3 |
| fluoro | FC1C=COC1 | FC1C=[C]OC1 + [H] | 486.1 |
| propynyl | CC#CC1C=COC1 | CC#CC1C=[C]OC1 + [H] | 485.9 |
| hydroxy | OC1C=COC1 | OC1C=[C]OC1 + [H] | 483.8 |
| nitro | O=[N+]([O-])C1C=COC1 | O=[N+]([O-])C1C=[C]OC1 + [H] | 489.3 |
| ethyl | CCC1C=COC1 | CCC1C=[C]OC1 + [H] | 484.6 |
| hydroxymethyl | OCC1C=COC1 | OCC1C=[C]OC1 + [H] | 484.5 |
| 4-fluorophenyl | Fc1ccc(C2C=COC2)cc1 | Fc1ccc(C2C=[C]OC2)cc1 + [H] | 485.8 |
| H | C1=COCC1 | [C]1=CCCO1 + [H] | 486.1 |
| cyclobutyl | C1=CC(C2CCC2)CO1 | [C]1=CC(C2CCC2)CO1 + [H] | 484.9 |
| 4-chlorophenyl | Clc1ccc(C2C=COC2)cc1 | Clc1ccc(C2C=[C]OC2)cc1 + [H] | 485.7 |
| methoxymethyl | COCC1C=COC1 | COCC1C=[C]OC1 + [H] | 485.5 |
| silyl | [SiH3]C1C=COC1 | [SiH3]C1C=[C]OC1 + [H] | 487.2 |